# Electron affinities of radicals (computed, isolated molecules, 298.15 K, machine-learned potential, ±0.6 kcal/mol)

| radical | anion | electron affinity (kcal/mol) |
| --- | --- | --- |
| CSc1nc([N]C(C)=O)cc(C(C)(C)C)n1 | CSc1nc([N-]C(C)=O)cc(C(C)(C)C)n1 | 77.8 |
| [CH2]C(=O)Nc1cc(C(C)(C)C)nc(SC)n1 | [CH2-]C(=O)Nc1cc(C(C)(C)C)nc(SC)n1 | 54.7 |
| [CH2]S(=O)(=O)c1nc(C(F)(F)F)c[nH]1 | [CH2-]S(=O)(=O)c1nc(C(F)(F)F)c[nH]1 | 67.4 |
| CS(=O)(=O)C1=NC(C(F)(F)F)=C[N]1 | CS(=O)(=O)c1nc(C(F)(F)F)c[n-]1 | 98.0 |